Distorted molecules: calculated forces (kJ/mol/nm, ±9) and positions (nm); atoms in the order of the SMILES, hydrogens last

C=CC/C=C/[C@@H]1C[C@H]1c1ccco1

Energy above the relaxed shape: 123.3 kJ/mol

Forces:
C1 -5212 5695 7091
C2 1960 -6194 -1704
C3 248 -883 -190
C4 27 -5 -14
C5 49 -6 -14
C6 22 -9 -4
C7 -25 25 3
C8 1 -28 -15
C9 -2 26 24
C10 0 -7 5
C11 4 9 1
C12 -3 -13 11
O13 -1 -2 -20
H14 1806 -888 -2740
H15 1198 1995 -2418
H16 -82 349 47
H17 50 -32 -56
H18 -7 -21 17
H19 -9 -18 -30
H20 -16 9 5
H21 -12 10 16
H22 -2 -6 1
H23 8 -11 -11
H24 -3 3 10
H25 1 -1 -8
H26 -3 -3 -1
H27 -1 4 -6

Positions:
C1 0.1646 0.3856 0.2140
C2 0.1833 0.2638 0.2131
C3 0.2629 0.2113 0.0979
C4 0.1870 0.1184 0.0072
C5 0.0550 0.0986 0.0101
C6 -0.0165 0.0078 -0.0810
C7 -0.1570 0.0402 -0.1237
C8 -0.1334 -0.0729 -0.0275
C9 -0.1512 -0.2118 -0.0700
C10 -0.1910 -0.3240 -0.0047
C11 -0.1870 -0.4303 -0.1008
C12 -0.1451 -0.3744 -0.2167
O13 -0.1227 -0.2409 -0.2000
H14 0.0959 0.4255 0.3164
H15 0.1856 0.4676 0.1604
H16 0.1486 0.1905 0.2852
H17 0.3504 0.1578 0.1361
H18 0.3020 0.2951 0.0396
H19 0.2460 0.0649 -0.0664
H20 -0.0057 0.1522 0.0825
H21 0.0444 -0.0436 -0.1543
H22 -0.1857 0.0137 -0.2243
H23 -0.2015 0.1304 -0.0843
H24 -0.1595 -0.0555 0.0759
H25 -0.2195 -0.3300 0.0989
H26 -0.2117 -0.5338 -0.0854
H27 -0.1267 -0.4131 -0.3151

Bond to hydrogen, length, relaxed length, force on H away from its neighbour:
C1–H14 0.1296 0.1081 -3396
C1–H15 0.1002 0.1082 3178
C2–H16 0.1085 0.1085 -178
C3–H17 0.1094 0.1094 36
C3–H18 0.1093 0.1093 -28
C4–H19 0.1084 0.1084 24
C5–H20 0.1086 0.1086 17
C6–H21 0.1083 0.1083 -22
C7–H22 0.1079 0.1079 1
C7–H23 0.1080 0.1080 -16
C8–H24 0.1081 0.1081 11
C10–H25 0.1076 0.1076 -8
C11–H26 0.1075 0.1075 3
C12–H27 0.1073 0.1073 4

CC(=O)C[C@@H]1NC(=O)[C@@H]1c1ccncc1

Energy above the relaxed shape: 499.8 kJ/mol

Forces:
C1 -314 -62 81
C2 2316 -807 522
O3 -2565 -2405 1868
C4 -489 2032 2336
C5 -297 -4443 -4729
N6 -1749 3314 -1933
C7 -39 -3199 -1329
O8 -344 2246 2776
C9 -123 2473 -611
C10 2555 809 -2768
C11 -1777 411 1378
C12 4266 1031 -2918
N13 -138 -4588 4696
C14 4065 6083 -3718
C15 -5774 -3881 1359
H16 -113 3699 -1163
H17 926 -770 -53
H18 -64 -1018 17
H19 421 135 -1006
H20 708 828 -1880
H21 -1705 711 2810
H22 2507 -1203 1222
H23 810 -568 504
H24 -227 -868 92
H25 322 716 -185
H26 -3275 -1295 3657
H27 98 621 -1027

Positions:
C1 -0.0558 -0.1964 -0.2196
C2 0.0597 -0.1002 -0.1807
O3 0.1243 -0.0183 -0.2522
C4 0.1080 -0.1341 -0.0359
C5 0.1979 -0.0123 0.0345
N6 0.2145 -0.0558 0.1733
C7 0.1680 0.0736 0.2162
O8 0.1623 0.1056 0.3277
C9 0.1148 0.1065 0.0761
C10 -0.0366 0.1083 0.0539
C11 -0.0863 0.1459 -0.0741
C12 -0.2345 0.1482 -0.0893
N13 -0.3196 0.1230 -0.0011
C14 -0.2589 0.0441 0.1150
C15 -0.1173 0.0749 0.1543
H16 -0.0442 -0.3180 -0.1831
H17 -0.1491 -0.1508 -0.1743
H18 -0.0689 -0.1749 -0.3265
H19 0.1628 -0.2275 -0.0190
H20 0.0259 -0.1577 0.0454
H21 0.2869 -0.0086 -0.0515
H22 0.2946 -0.0969 0.2042
H23 0.1398 0.2051 0.0317
H24 -0.0240 0.2025 -0.1448
H25 -0.2770 0.1703 -0.1865
H26 -0.3343 0.0386 0.1767
H27 -0.0877 0.0338 0.2540

Bond to hydrogen, length, relaxed length, force on H away from its neighbour:
C1–H16 0.1275 0.1091 -3871
C1–H17 0.1133 0.1093 -1094
C1–H18 0.1098 0.1085 -208
C4–H19 0.1096 0.1095 -60
C4–H20 0.1179 0.1090 -1955
C5–H21 0.1238 0.1088 -3156
N6–H22 0.0952 0.1007 3026
C9–H23 0.1110 0.1088 -524
C11–H24 0.1099 0.1081 -635
C12–H25 0.1084 0.1082 186
C14–H26 0.0976 0.1082 4916
C15–H27 0.1118 0.1080 -1118

CNC(=O)CON=O

Energy above the relaxed shape: 49.6 kJ/mol

Forces:
C1 971 -2055 -1008
N2 733 -171 -1332
C3 -301 1880 2377
O4 938 -916 -1519
C5 -958 -1673 2926
O6 1735 -609 -2190
N7 177 -598 -300
O8 -551 799 657
H9 -424 1649 693
H10 196 247 -312
H11 -539 107 495
H12 -1467 141 576
H13 -1043 -31 -502
H14 533 1229 -561

Positions:
C1 -0.1591 0.1226 -0.1105
N2 -0.0442 0.0543 -0.0518
C3 -0.0500 0.0107 0.0733
O4 -0.1416 0.0357 0.1546
C5 0.0793 -0.0467 0.1255
O6 0.1821 -0.0541 0.0369
N7 0.1990 -0.1950 -0.0052
O8 0.2825 -0.2122 -0.0851
H9 -0.1650 0.2203 -0.0764
H10 -0.1474 0.1200 -0.2177
H11 -0.2459 0.0624 -0.0921
H12 0.0478 0.0454 -0.1004
H13 0.1232 0.0079 0.2124
H14 0.0511 -0.1506 0.1663

Bond to hydrogen, length, relaxed length, force on H away from its neighbour:
C1–H9 0.1036 0.1089 1807
C1–H10 0.1079 0.1086 325
C1–H11 0.1072 0.1087 461
N2–H12 0.1044 0.1003 -1572
C5–H13 0.1116 0.1088 -816
C5–H14 0.1151 0.1089 -1438